## Computed conformers (gas phase, atoms numbered as in the SMILES, hydrogens last, ±0.4 kJ/mol)

### COC(=O)[C@@H]1CCC(=O)[C@@H](S)C1

conformer: shape | relative energy (kJ/mol)
1: C1-O2-C3-O4 -1°; O2-C3-C5-C6 -76°; C8-C10-S11-H22 -60° | 0.00
2: C1-O2-C3-O4 1°; O2-C3-C5-C6 -162°; C8-C10-S11-H22 71° | 6.10
3: C1-O2-C3-O4 -1°; O2-C3-C5-C6 -70°; C8-C10-S11-H22 -171° | 7.54
4: C1-O2-C3-O4 0°; O2-C3-C5-C6 64°; C8-C10-S11-H22 73° | 9.01
5: C1-O2-C3-O4 -1°; O2-C3-C5-C6 127°; C8-C10-S11-H22 69° | 9.85

### COC(=O)[C@@H]1CCC(=O)[C@H](S)C1

1: C1-O2-C3-O4 1°; O2-C3-C5-C6 -166°; C8-C10-S11-H22 -3° | 0.00
2: C1-O2-C3-O4 -1°; O2-C3-C5-C6 -75°; C8-C10-S11-H22 1° | 1.36
3: C1-O2-C3-O4 -1°; O2-C3-C5-C6 50°; C8-C10-S11-H22 -4° | 3.18
4: C1-O2-C3-O4 0°; O2-C3-C5-C6 -69°; C8-C10-S11-H22 -179° | 5.17

### CC(C)(C)[C@@H]1C(=O)OC[C@@H]1OC(F)(F)F

1: C1-C2-C5-C6 172°; C9-C10-O11-C12 94°; C10-O11-C12-F13 -176° | 0.00
2: C1-C2-C5-C6 64°; C9-C10-O11-C12 135°; C10-O11-C12-F13 175° | 10.39
3: C1-C2-C5-C6 -171°; C9-C10-O11-C12 92°; C10-O11-C12-F13 -56° | 11.33
4: C1-C2-C5-C6 -68°; C9-C10-O11-C12 -29°; C10-O11-C12-F13 -166° | 20.83

### CC(C)(C)[C@@H]1C(=O)OC[C@H]1OC(F)(F)F

1: C1-C2-C5-C6 51°; C9-C10-O11-C12 -84°; C10-O11-C12-F13 177° | 0.00
2: C1-C2-C5-C6 -61°; C9-C10-O11-C12 -96°; C10-O11-C12-F13 176° | 2.24
3: C1-C2-C5-C6 -178°; C9-C10-O11-C12 -150°; C10-O11-C12-F13 62° | 2.43

### C#CCCOC(=O)/C=C/COC

1: C2-C3-C4-O5 62°; C3-C4-O5-C6 80°; C4-O5-C6-O7 0°; O5-C6-C8-C9 -179°; C8-C9-C10-O11 0° | 0.00
2: C2-C3-C4-O5 173°; C3-C4-O5-C6 81°; C4-O5-C6-O7 0°; O5-C6-C8-C9 0°; C8-C9-C10-O11 0° | 1.33
3: C2-C3-C4-O5 175°; C3-C4-O5-C6 81°; C4-O5-C6-O7 0°; O5-C6-C8-C9 179°; C8-C9-C10-O11 -8° | 1.38
4: C2-C3-C4-O5 60°; C3-C4-O5-C6 79°; C4-O5-C6-O7 0°; O5-C6-C8-C9 -178°; C8-C9-C10-O11 9° | 2.79
5: C2-C3-C4-O5 175°; C3-C4-O5-C6 81°; C4-O5-C6-O7 -1°; O5-C6-C8-C9 178°; C8-C9-C10-O11 131° | 3.61

### C#CCCOC(=O)/C=C\COC

1: C2-C3-C4-O5 176°; C3-C4-O5-C6 81°; C4-O5-C6-O7 -1°; O5-C6-C8-C9 179°; C8-C9-C10-O11 -179° | 0.00
2: C2-C3-C4-O5 60°; C3-C4-O5-C6 78°; C4-O5-C6-O7 0°; O5-C6-C8-C9 178°; C8-C9-C10-O11 -178° | 1.70
3: C2-C3-C4-O5 -65°; C3-C4-O5-C6 -180°; C4-O5-C6-O7 1°; O5-C6-C8-C9 -178°; C8-C9-C10-O11 178° | 2.84
4: C2-C3-C4-O5 -60°; C3-C4-O5-C6 -80°; C4-O5-C6-O7 -1°; O5-C6-C8-C9 -176°; C8-C9-C10-O11 169° | 6.08
5: C2-C3-C4-O5 60°; C3-C4-O5-C6 79°; C4-O5-C6-O7 1°; O5-C6-C8-C9 -173°; C8-C9-C10-O11 165° | 6.26